Conformers (computed, gas phase, atoms numbered as in the SMILES, hydrogens last, machine-learned potential, ±0.004 eV)

NC/N=C/C=C\c1ccccc1

conformer	shape	relative energy (eV)
1	H13-N1-C2-N3 60°; N1-C2-N3-C4 -126°; N3-C4-C5-C6 -176°; C5-C6-C7-C8 43°	0.000
2	H13-N1-C2-N3 -58°; N1-C2-N3-C4 128°; N3-C4-C5-C6 176°; C5-C6-C7-C8 -41°	0.001
3	H13-N1-C2-N3 55°; N1-C2-N3-C4 124°; N3-C4-C5-C6 175°; C5-C6-C7-C8 -42°	0.100
4	H13-N1-C2-N3 -58°; N1-C2-N3-C4 180°; N3-C4-C5-C6 -180°; C5-C6-C7-C8 -92°	0.125

NC/N=C\C=C/c1ccccc1

conformer	shape	relative energy (eV)
1	H13-N1-C2-N3 -60°; N1-C2-N3-C4 173°; N3-C4-C5-C6 -166°; C5-C6-C7-C8 -144°	0.000
2	H13-N1-C2-N3 61°; N1-C2-N3-C4 -143°; N3-C4-C5-C6 -54°; C5-C6-C7-C8 -37°	0.080
3	H13-N1-C2-N3 -58°; N1-C2-N3-C4 180°; N3-C4-C5-C6 -180°; C5-C6-C7-C8 90°	0.084
4	H13-N1-C2-N3 66°; N1-C2-N3-C4 -123°; N3-C4-C5-C6 63°; C5-C6-C7-C8 -137°	0.087

NC/N=C\C=C\c1ccccc1

conformer	shape	relative energy (eV)
1	H13-N1-C2-N3 56°; N1-C2-N3-C4 178°; N3-C4-C5-C6 179°; C5-C6-C7-C8 178°	0.000
2	H13-N1-C2-N3 58°; N1-C2-N3-C4 179°; N3-C4-C5-C6 -179°; C5-C6-C7-C8 -170°	0.002
3	H13-N1-C2-N3 -62°; N1-C2-N3-C4 109°; N3-C4-C5-C6 -178°; C5-C6-C7-C8 9°	0.047

CO[C@H]1CCCCS1

conformer	shape	relative energy (eV)
1	C1-O2-C3-C4 167°; O2 on C3 equatorial	0.000
2	C1-O2-C3-C4 170°	0.075
3	C1-O2-C3-C4 -54°; O2 on C3 equatorial	0.086
4	C1-O2-C3-C4 92°; O2 on C3 equatorial	0.109
5	C1-O2-C3-C4 169°	0.120

CC(C)(C)c1cc(-c2ccc(Cl)cc2)no1

conformer	shape	relative energy (eV)
1	C1-C2-C5-C6 0°; C6-C7-C8-C9 179°	0.000
2	C1-C2-C5-C6 -122°; C6-C7-C8-C9 -17°	0.002

CCOc1cccc(NN)c1

conformer	shape	relative energy (eV)
1	C1-C2-O3-C4 178°; C2-O3-C4-C5 2°; C7-C8-N9-N10 159°; C8-N9-N10-H21 -34°	0.000
2	C1-C2-O3-C4 179°; C2-O3-C4-C5 180°; C7-C8-N9-N10 -24°; C8-N9-N10-H21 -34°	0.015
3	C1-C2-O3-C4 -179°; C2-O3-C4-C5 -2°; C7-C8-N9-N10 -25°; C8-N9-N10-H21 -33°	0.017
4	C1-C2-O3-C4 180°; C2-O3-C4-C5 -178°; C7-C8-N9-N10 -154°; C8-N9-N10-H21 -85°	0.026
5	C1-C2-O3-C4 180°; C2-O3-C4-C5 179°; C7-C8-N9-N10 158°; C8-N9-N10-H21 -90°	0.057